**Conformers, calculated (isolated molecules, atoms numbered as in the SMILES, hydrogens last, ±0.4 kJ/mol)**

**CO/C=C/C(C)=O**

conformer: shape | ΔE (kJ/mol)
1: C1-O2-C3-C4 0°; C3-C4-C5-C6 0° | 0.00
2: C1-O2-C3-C4 0°; C3-C4-C5-C6 -179° | 0.62
3: C1-O2-C3-C4 -177°; C3-C4-C5-C6 -179° | 8.02
4: C1-O2-C3-C4 -176°; C3-C4-C5-C6 0° | 10.78

**CO/C=C\C(C)=O**

1: C1-O2-C3-C4 -176°; C3-C4-C5-C6 -1° | 0.00
2: C1-O2-C3-C4 -177°; C3-C4-C5-C6 178° | 10.02
3: C1-O2-C3-C4 16°; C3-C4-C5-C6 -159° | 10.05

**C=C[C@@H]1CC[C@H]([N+](=O)[O-])CC1**

1: C1-C2-C3-C4 -119°; C5-C6-N7-O8 -61°; C2 on C3 equatorial; N7 on C6 axial | 0.00
2: C1-C2-C3-C4 4°; C5-C6-N7-O8 -65°; C2 on C3 equatorial; N7 on C6 axial | 2.27
3: C1-C2-C3-C4 -120°; C5-C6-N7-O8 -67° | 17.92
4: C1-C2-C3-C4 -116°; C5-C6-N7-O8 -55° | 18.05
5: C1-C2-C3-C4 1°; C5-C6-N7-O8 -35° | 18.86

**CCc1oncc1N(C)[C@H]1NCC[C@H]2CC[C@H]21**

1: C1-C2-C3-O4 -68°; C6-C7-N8-C9 -75°; C7-N8-C10-N11 -68°; N8 on C10 equatorial; C15 on C14 axial; C16 on C17 axial | 0.00
2: C1-C2-C3-O4 -69°; C6-C7-N8-C9 -32°; C7-N8-C10-N11 165°; N8 on C10 equatorial; C15 on C14 axial; C16 on C17 axial | 2.65
3: C1-C2-C3-O4 -69°; C6-C7-N8-C9 -65°; C7-N8-C10-N11 -73°; N8 on C10 equatorial; C15 on C14 axial; C16 on C17 axial | 4.38
4: C1-C2-C3-O4 -72°; C6-C7-N8-C9 -111°; C7-N8-C10-N11 -171°; N8 on C10 equatorial; C15 on C14 axial; C16 on C17 axial | 6.02
5: C1-C2-C3-O4 68°; C6-C7-N8-C9 -110°; C7-N8-C10-N11 -165°; N8 on C10 equatorial; C15 on C14 axial; C16 on C17 axial | 6.05